# Geometry (computed, isolated molecules, Å, at the energy minimum)

20
C7H10F2O
C -0.1204 -0.0630 -1.0231
H -1.0988 1.4364 0.3118
H 0.0602 -1.7134 2.7704
F -1.8682 0.8053 -2.3251
C 1.3728 0.0383 -0.6249
C -0.5130 0.7841 -2.1944
C -0.5376 0.5079 0.3554
F -0.1206 2.0766 -2.0042
H 1.9476 0.7359 -1.2303
H -0.4761 -1.0765 -1.2110
H -0.0902 0.4505 -3.1421
H 0.4092 -2.0431 1.0644
C 0.1423 -1.2621 1.7857
H -1.8552 -1.1588 0.8875
C 0.9614 0.6011 0.7560
H 1.3755 1.5695 1.0191
H 1.9024 -0.9098 -0.5658
O 1.1652 -0.2745 1.8465
H -1.5509 0.0042 2.1877
C -1.1056 -0.5086 1.3365

Structure: FC(F)[C@H]1C[C@@H]2OCC[C@@H]21